Geometry, computed (isolated molecules, Å, at the energy minimum)

19
C6H10FNO
N 0.65 1.52 2.22
O 0.70 -0.64 0.33
H -0.11 2.55 0.58
C 0.88 -2.97 0.06
H 1.47 1.83 0.34
H 1.17 0.67 2.42
F -2.62 0.48 -1.42
C -1.45 0.71 -2.04
H -0.87 -1.83 -0.30
H -1.13 0.28 0.53
C 0.49 1.67 0.79
C 0.17 -1.85 0.00
C -0.16 0.48 0.09
H -0.25 1.43 2.67
H -1.57 0.89 -3.10
H 0.40 -3.90 -0.18
H 1.92 -2.96 0.35
H 0.60 0.90 -1.96
C -0.30 0.72 -1.38

Structure: C=CO[C@H](/C=C\F)CN

27
C10H16O
H 2.45 1.07 -1.52
C 0.43 -0.86 1.79
C 1.76 0.32 -1.11
C -1.76 -0.58 -1.19
H 0.98 2.88 -0.58
H -0.90 -1.25 3.45
H -2.11 -2.37 1.40
C 0.02 -1.64 3.02
H 0.64 0.17 2.07
H -0.02 0.42 -3.18
H -0.71 2.55 -0.18
C -0.63 -0.16 -0.56
C -0.59 -0.89 0.69
H 0.66 2.02 -2.88
C 0.34 0.88 -1.08
H -0.13 -2.70 2.79
C -1.71 -1.67 0.69
H 0.58 1.90 0.83
H -1.04 1.72 -2.53
H 0.80 -1.59 3.79
H 1.37 -1.26 1.41
C 0.29 2.12 -0.19
H 2.11 0.06 -0.11
H -2.20 -0.33 -2.13
H 1.82 -0.58 -1.73
C -0.04 1.28 -2.50
O -2.43 -1.50 -0.45

Structure: CCc1cocc1C(C)(C)C

33
C12H14N6O
N -0.74 1.64 -2.61
C -1.90 2.33 0.80
H -0.51 -0.93 -3.11
C -1.58 2.28 -0.65
O -1.97 -1.54 -0.40
H -1.30 3.11 1.28
N -1.90 3.15 -1.64
C 1.49 -1.35 1.33
H 0.18 -0.56 2.78
C -0.84 1.33 -1.29
C 3.80 -2.23 0.51
N 2.70 -2.69 -0.08
N 1.53 -2.24 0.34
H 4.63 -0.92 2.01
N -1.38 2.75 -2.82
H -2.95 2.60 0.97
C 0.14 -0.84 1.73
H -1.35 -2.45 -2.68
C -1.05 -1.11 -1.05
H 0.51 1.16 1.08
C -0.62 -1.71 -2.36
N 2.57 -0.83 1.96
H 0.35 -2.18 -2.21
C -1.59 0.96 1.41
C -0.25 0.40 0.91
H -2.38 0.26 1.16
H -2.44 3.99 -1.60
C -0.25 0.13 -0.61
H -1.56 1.05 2.49
H 4.74 -2.62 0.14
H -0.60 -1.62 1.59
C 3.73 -1.29 1.53
H 0.77 -0.00 -0.96

Structure: CC(=O)[C@H]1c2nn[nH]c2CC[C@H]1Cc1nccnn1

33
C12H14N6O
C -2.11 -1.81 -0.30
H -2.76 -1.35 -1.04
H 0.44 -4.37 2.81
H 2.87 0.15 0.41
H 1.56 -2.39 3.94
H -0.16 -0.54 -1.54
C 1.65 -1.51 0.83
N 1.11 -2.56 0.20
C 0.32 3.10 -0.74
N 1.86 -1.41 2.15
H 0.59 0.98 0.97
C -0.99 2.53 -1.15
H 2.21 -0.66 -1.03
C 1.99 -0.32 -0.01
N -2.10 3.14 -1.64
H 2.27 2.28 -0.36
H -1.49 -2.55 -0.80
C -1.22 -0.77 0.31
C 1.42 -2.43 2.86
N -2.60 1.07 -1.63
N 0.68 -3.59 0.93
C -0.43 0.10 -0.69
H 1.53 1.70 -1.84
H 0.26 3.50 0.27
N -3.06 2.25 -1.93
C 0.84 0.70 -0.06
H -2.70 -2.29 0.48
C 0.82 -3.52 2.25
C 1.33 1.95 -0.80
O -1.14 -0.59 1.50
H -2.27 4.11 -1.80
H 0.62 3.91 -1.40
C -1.33 1.20 -1.16

Structure: CC(=O)[C@H]1c2nn[nH]c2CC[C@@H]1Cc1nccnn1